## Calculated reaction enthalpies from bond strengths (isolated molecules, 298.15 K, bond dissociation enthalpies in kJ/mol, ±2 kJ/mol)

CC(=O)C(N)Cc1ccc(Cl)cc1 + chloromethane, CCl → methane, C + CC(=O)C(N)(Cl)Cc1ccc(Cl)cc1
Broken: H-C in CC(=O)C(N)Cc1ccc(Cl)cc1 317.7, C-Cl in chloromethane, CCl 349.7
Formed: H-C in methane, C 438.0, C-Cl in CC(=O)C(N)(Cl)Cc1ccc(Cl)cc1 271.2
ΔH = 667.4 - 709.2 = -41.8 kJ/mol

CC(=O)CC(C)N + hydrogen, [H][H] → ammonia, N + CCCC(C)=O
Broken: N-C in CC(=O)CC(C)N 366.5, H-H in hydrogen, [H][H] 435.4
Formed: N-H in ammonia, N 448.6, C-H in CCCC(C)=O 413.8
ΔH = 801.9 - 862.4 = -60.5 kJ/mol

CC(=O)CC(N)CCO + chloromethane, CCl → methylamine, CN + CC(=O)CC(Cl)CCO
Broken: N-C in CC(=O)CC(N)CCO 357.4, C-Cl in chloromethane, CCl 349.7
Formed: N-C in methylamine, CN 352.4, C-Cl in CC(=O)CC(Cl)CCO 347.2
ΔH = 707.1 - 699.6 = 7.5 kJ/mol

CC(=O)CC(N)CCc1ccccc1 + chloromethane, CCl → CCCc1ccccc1 + CC(=O)CC(N)Cl
Broken: C-C in CC(=O)CC(N)CCc1ccccc1 347.0, C-Cl in chloromethane, CCl 349.7
Formed: C-C in CCCc1ccccc1 376.6, C-Cl in CC(=O)CC(N)Cl 341.4
ΔH = 696.7 - 718.0 = -21.3 kJ/mol

CC(=O)CC(N)CS + bromine, BrBr → NC(Br)CS + CC(=O)CBr
Broken: C-C in CC(=O)CC(N)CS 322.3, Br-Br in bromine, BrBr 192.5
Formed: C-Br in NC(Br)CS 285.4, C-Br in CC(=O)CBr 261.6
ΔH = 514.8 - 547.0 = -32.2 kJ/mol

CC(=O)CCC(N)OC(F)(F)F + hydrogen, [H][H] → CC(=O)CCC(N)O + fluoroform, FC(F)F
Broken: O-C in CC(=O)CCC(N)OC(F)(F)F 446.4, H-H in hydrogen, [H][H] 435.4
Formed: O-H in CC(=O)CCC(N)O 442.7, C-H in fluoroform, FC(F)F 446.1
ΔH = 881.8 - 888.8 = -7.0 kJ/mol